**Conformers, calculated (isolated molecules, atoms numbered as in the SMILES, hydrogens last, ±0.4 kJ/mol)**

**O=C(O)[C@@H]1C[C@@H]1[C@H]1CO1**

conformer	shape	relative energy (kJ/mol)
1	O1-C2-O3-H10 1°; O1-C2-C4-C5 20°; C5-C6-C7-C8 125°	0.0
2	O1-C2-O3-H10 0°; O1-C2-C4-C5 19°; C5-C6-C7-C8 4°	4.6
3	O1-C2-O3-H10 -2°; O1-C2-C4-C5 -155°; C5-C6-C7-C8 127°	7.9
4	O1-C2-O3-H10 -5°; O1-C2-C4-C5 160°; C5-C6-C7-C8 -122°	12.5
5	O1-C2-O3-H10 -169°; O1-C2-C4-C5 -138°; C5-C6-C7-C8 -111°; hydrogen bond O3-H···O9 1.73 Å	17.6

**O=C(O)[C@@H]1C[C@H]1[C@@H]1CO1**

conformer	shape	relative energy (kJ/mol)
1	O1-C2-O3-H10 0°; O1-C2-C4-C5 32°; C5-C6-C7-C8 115°	0.0
2	O1-C2-O3-H10 0°; O1-C2-C4-C5 -149°; C5-C6-C7-C8 114°	4.2
3	O1-C2-O3-H10 0°; O1-C2-C4-C5 31°; C5-C6-C7-C8 -125°	4.4
4	O1-C2-O3-H10 0°; O1-C2-C4-C5 34°; C5-C6-C7-C8 10°	7.6
5	O1-C2-O3-H10 0°; O1-C2-C4-C5 -146°; C5-C6-C7-C8 10°	11.5